Conformers of NS(=O)(=O)c1ncc2oc(C(F)(F)F)nc2c1/N=C\c1ccc[nH]1, computed (gas phase, atoms numbered as in the SMILES, hydrogens last, ±0.4 kJ/mol)

{"conformer": "1", "shape": "H25-N1-S2-O3 59°; N1-S2-C5-N6 -129°; O9-C10-C11-F12 -61°; C16-C17-N18-C19 -70°; N18-C19-C20-C21 150°; hydrogen bond N1-H···N18 2.22 Å; hydrogen bond N24-H···O3 2.04 Å", "energy_above_the_lowest_kj_per_mol": 0.0}
{"conformer": "2", "shape": "H25-N1-S2-O3 -59°; N1-S2-C5-N6 -16°; O9-C10-C11-F12 179°; C16-C17-N18-C19 -77°; N18-C19-C20-C21 149°; hydrogen bond N24-H···O3 1.98 Å", "energy_above_the_lowest_kj_per_mol": 4.5}
{"conformer": "3", "shape": "H25-N1-S2-O3 25°; N1-S2-C5-N6 -124°; O9-C10-C11-F12 -63°; C16-C17-N18-C19 -71°; N18-C19-C20-C21 151°; hydrogen bond N24-H···O3 2.06 Å", "energy_above_the_lowest_kj_per_mol": 8.8}
{"conformer": "4", "shape": "H25-N1-S2-O3 -138°; N1-S2-C5-N6 126°; O9-C10-C11-F12 179°; C16-C17-N18-C19 -71°; N18-C19-C20-C21 167°", "energy_above_the_lowest_kj_per_mol": 22.8}